# Electron affinities of radicals (calculated, gas phase, 298.15 K, ±0.4 kcal/mol)

radical: anion | electron affinity (kcal/mol)
CSC1CC(=O)N([NH])C1: CSC1CC(=O)N([NH-])C1 | 28.0
[NH]CC1COO1: [NH-]CC1COO1 | 30.1
NC(=O)[CH]C[SiH3]: NC(=O)[CH-]C[SiH3] | 35.5
[NH]c1cnc(N)cn1: [NH-]c1cnc(N)cn1 | 42.0
CSC1[CH]C(=O)N(N)C1: CSC1[CH-]C(=O)N(N)C1 | 47.3
[CH2]C(=O)SCCC: [CH2-]C(=O)SCCC | 49.3
O=C(O)[C]1CSC(F)S1: O=C(O)[C-]1CSC(F)S1 | 52.5
CC(=O)[CH]N=C=S: CC(=O)[CH-]N=C=S | 55.8
[CH2]C(=O)CN=C=S: [CH2-]C(=O)CN=C=S | 58.3
[O]C(=O)C1CSC(F)S1: O=C([O-])C1CSC(F)S1 | 92.3